**Computed bond lengths and angles of COC(=O)[C@@H]1CC[C@@H]([Si](C)(C)CN)[C@H](C#CC2CCCCC2)O1 (isolated molecules, atoms numbered as in the SMILES, hydrogens last)**

bond: length (Å)
- C1-O2: 1.432
- O2-C3: 1.346
- C3=O4: 1.199
- C3-C5: 1.513
- C5-C6: 1.526
- C6-C7: 1.524
- C7-C8: 1.535
- C8-Si9: 1.897
- Si9-C10: 1.868
- Si9-C11: 1.871
- Si9-C12: 1.884
- C12-N13: 1.472
- C8-C14: 1.531
- C14-C15: 1.461
- C15#C16: 1.207
- C16-C17: 1.466
- C17-C18: 1.536
- C18-C19: 1.525
- C19-C20: 1.526
- C20-C21: 1.526
- C21-C22: 1.525
- C14-O23: 1.429
- O23-C5: 1.406
- C22-C17: 1.537

angle: value (degrees)
- C1-O2-C3: 114.1
- O2-C3-O4: 124.1
- O2-C3-C5: 109.7
- O4-C3-C5: 126.2
- C3-C5-C6: 110.4
- C3-C5-O23: 107.5
- C6-C5-O23: 111.3
- C5-C6-C7: 109.6
- C6-C7-C8: 111.1
- C7-C8-Si9: 111.7
- C7-C8-C14: 108.5
- Si9-C8-C14: 113.9
- C8-Si9-C10: 107.9
- C8-Si9-C11: 109.7